Heats of reaction (computed, gas phase, 298.15 K, ±0.03 eV)

reaction: reaction enthalpy (eV) | ΔG (eV)
N#CC1CCCC(S)O1 + chlorine (ClCl) -> N#CC1(Cl)CCCC(S)O1 + hydrogen chloride (Cl): -1.202 | -1.175